Geometry, computed (isolated molecules, Å, at the energy minimum)

CC(=S)OCC#N, C4H5NOS

12
C4H5NOS
C -0.37 -0.73 0.52
C -1.31 -1.64 -0.19
H 1.88 0.70 0.53
H -0.81 -2.09 -1.05
H 0.52 1.71 1.02
C 1.27 2.11 -0.91
S 0.09 -0.85 2.07
H -2.16 -1.06 -0.57
H -1.66 -2.42 0.48
N 1.53 2.87 -1.74
O 0.06 0.22 -0.34
C 0.97 1.18 0.18

Rotational constants (GHz): 4.936, 1.153, 0.946

CC(=S)OCC(C)(C)C, C7H14OS

23
C7H14OS
S -1.89 1.41 2.58
H 1.16 2.94 1.67
O -0.12 1.02 0.66
H -1.74 -0.15 0.17
H -0.99 -0.06 -2.27
C 0.08 3.12 1.63
C -0.64 1.80 1.60
H -1.59 -2.25 -1.15
C 1.55 -1.17 -0.19
H -0.66 -0.83 1.39
H 0.59 -0.71 -2.72
H 2.11 -1.71 -0.95
H 1.60 -1.73 0.74
H -0.02 -2.91 -1.61
C -0.69 -0.28 0.45
H 2.04 -0.20 -0.04
C 0.04 -0.19 -1.94
C -0.55 -2.35 -0.84
H -0.24 3.71 2.48
H -0.52 -2.94 0.08
H -0.13 3.65 0.71
H 0.49 0.80 -1.81
C 0.10 -0.98 -0.64

Rotational constants (GHz): 2.440, 0.725, 0.641

CC(=S)OCC(C)C, C6H12OS

20
C6H12OS
C -1.33 -0.32 0.08
O 0.84 0.66 0.18
C 2.01 1.05 -0.30
H -0.39 0.90 -1.45
H 0.31 -0.70 -1.27
H -0.18 -1.13 1.73
H -3.31 -1.09 -0.32
H -2.10 -1.59 -1.50
C -2.43 -0.76 -0.88
H -1.69 0.53 0.66
H 2.39 2.51 1.19
C -0.96 -1.45 1.04
H -2.74 0.05 -1.54
H 3.86 1.83 0.44
H -1.82 -1.77 1.61
C -0.13 0.13 -0.73
S 2.47 0.97 -1.86
H -0.58 -2.31 0.48
H 2.91 0.89 1.62
C 2.86 1.60 0.80

Rotational constants (GHz): 3.144, 0.852, 0.721

CC(=S)OCC(N)=O, C4H7NO2S

15
C4H7NO2S
O -2.69 -1.92 0.18
C -0.95 -0.56 -0.64
S 0.75 0.91 -2.54
C -1.70 -1.28 0.46
H -1.70 -1.61 2.46
H 2.73 2.00 -0.83
H 2.60 0.74 0.43
N -1.22 -1.15 1.72
C 2.06 1.48 -0.16
H -1.62 0.13 -1.14
O 0.17 0.14 -0.09
C 0.96 0.82 -0.93
H -0.40 -0.60 1.90
H -0.61 -1.30 -1.37
H 1.62 2.20 0.54

Rotational constants (GHz): 3.542, 0.900, 0.724